Tautomeric equilibria (computed, gas phase, 298.15 K, machine-learned potential, ±1.4 kJ/mol)

tautomer A: tautomer B; ΔH (A to B) (kJ/mol); ΔG (A to B) (kJ/mol)
Nc1cc(F)[nH]n1: N=c1cc(F)[nH][nH]1; 78.6; 80.6
Nc1cc(F)[nH]n1: N=C1CC(F)=NN1; 46.3; 47.0
Nc1cc(F)[nH]n1: Nc1cc(F)n[nH]1; -4.5; -5.7
Nc1cc(F)[nH]n1: NC1=NN=C(F)C1; 42.9; 43.2